## Electron affinities of radicals, calculated (gas phase, 298.15 K, ±0.02 eV)

radical: anion | electron affinity (eV)
C=C[C](N)C(=O)NCCC(C)=O: C=C[C-](N)C(=O)NCCC(C)=O | 1.430
C=CC([NH])C(=O)NCCC(C)=O: C=CC([NH-])C(=O)NCCC(C)=O | 1.705
C=CC(N)C(=O)[N]CCC(C)=O: C=CC(N)C(=O)[N-]CCC(C)=O | 3.272
C=CC(N)C(=O)NC[CH]C(C)=O: C=CC(N)C(=O)NC[CH-]C(C)=O | 2.529
[CH2]C(=O)CCNC(=O)C(N)C=C: C=CC(N)C(=O)NCCC([CH2-])=O | 2.599
C=C[C](N)C(=O)NCCc1ccccc1: C=C[C-](N)C(=O)NCCc1ccccc1 | 1.475
C=CC([NH])C(=O)NCCc1ccccc1: C=CC([NH-])C(=O)NCCc1ccccc1 | 1.789
C=CC(N)C(=O)[N]CCc1ccccc1: C=CC(N)C(=O)[N-]CCc1ccccc1 | 3.123
C=C[C](N)C(=O)NCCl: C=C[C-](N)C(=O)NCCl | 1.816
C=CC([NH])C(=O)NCCl: C=CC([NH-])C(=O)NCCl | 1.959
C=CC(N)C(=O)[N]CCl: C=CC(N)C(=O)[N-]CCl | 3.447
C=C[C](N)C(=O)NCN: C=C[C-](N)C(=O)NCN | 1.471
C=CC([NH])C(=O)NCN: C=CC([NH-])C(=O)NCN | 1.800
C=CC(N)C(=O)[N]CN: C=CC(N)C(=O)[N-]CN | 3.082
C=CC(N)C(=O)NC[NH]: C=CC(N)C(=O)NC[NH-] | 1.481
C=C[C](N)C(=O)NCN(C)C: C=C[C-](N)C(=O)NCN(C)C | 1.464
C=CC([NH])C(=O)NCN(C)C: C=CC([NH-])C(=O)NCN(C)C | 1.759
C=CC(N)C(=O)[N]CN(C)C: C=CC(N)C(=O)[N-]CN(C)C | 3.004
C=C[C](N)C(=O)NCOC: C=C[C-](N)C(=O)NCOC | 1.522
C=CC([NH])C(=O)NCOC: C=CC([NH-])C(=O)NCOC | 1.838
C=CC(N)C(=O)[N]COC: C=CC(N)C(=O)[N-]COC | 3.127
C=C[C](N)C(=O)NCS(C)(=O)=O: C=C[C-](N)C(=O)NCS(C)(=O)=O | 1.964
C=CC(N)C(=O)[N]CS(C)(=O)=O: C=CC(N)C(=O)[N-]CS(C)(=O)=O | 3.741
C=CC(N)C(=O)N[CH]S(C)(=O)=O: C=CC(N)C(=O)N[CH-]S(C)(=O)=O | 2.052
[CH2]S(=O)(=O)CNC(=O)C(N)C=C: C=CC(N)C(=O)NCS([CH2-])(=O)=O | 2.523
C=C[C](N)C(=O)NCSC: C=C[C-](N)C(=O)NCSC | 1.499
C=CC([NH])C(=O)NCSC: C=CC([NH-])C(=O)NCSC | 1.862
C=CC(N)C(=O)[N]CSC: C=CC(N)C(=O)[N-]CSC | 3.215